Tautomers (calculated, isolated molecules, 298.15 K, machine-learned potential, ±2 kJ/mol)

| tautomer A | tautomer B | ΔH (A to B) (kJ/mol) | ΔG (A to B) (kJ/mol) | B at equilibrium (%) |
| --- | --- | --- | --- | --- |
| CC(=O)NCC(=O)OCC(C)(C)C | C=C(O)NCC(=O)OCC(C)(C)C | 104.4 | 108.5 | <1 |
| CC(=O)NCC(=O)OCC(C)(C)C | C=C(O)NC=C(O)OCC(C)(C)C | 212.3 | 214.7 | <1 |
| CC(=O)NCC(=O)OCC(C)(C)C | CC(O)=NC=C(O)OCC(C)(C)C | 135.5 | 139.6 | <1 |
| CC(=O)NCC(=O)OCC(C)(C)C | CC(=O)NC=C(O)OCC(C)(C)C | 91.9 | 97.8 | <1 |